## Calculated electron affinities of radicals (gas phase, 298.15 K, ±0.02 eV)

radical	anion	electron affinity (eV)
C=COCC=C[S]	C=COCC=C[S-]	2.478
C=CCOC(=O)[C](O)F	C=CCOC(=O)[C-](O)F	1.404
C=CCOC(=O)C([O])F	C=CCOC(=O)C([O-])F	3.239